# Reaction enthalpies from bond strengths, calculated (isolated molecules, 298.15 K, bond dissociation enthalpies in kcal/mol, ±0.4 kcal/mol)

OCC#CCBr + S → SCBr + C#CCO; broken C-C in OCC#CCBr 122.0, S-H in S 90.9; formed C-S in SCBr 72.3, C-H in C#CCO 133.3; ΔH 212.9 - 205.6 = 7.3 kcal/mol